Conformers, computed (isolated molecules, atoms numbered as in the SMILES, hydrogens last, from a machine-learned potential, ±0.1 kcal/mol):

**C[C@@H]1CC[C@@H](C=O)C1**

conformer	shape	energy above the lowest (kcal/mol)
1	C4-C5-C6-O7 122°	0.00
2	C4-C5-C6-O7 -114°	0.35
3	C4-C5-C6-O7 -128°	0.77
4	C4-C5-C6-O7 -3°	0.94

**C[C@@H]1CC[C@H](C=O)C1**

conformer	shape	energy above the lowest (kcal/mol)
1	C4-C5-C6-O7 -112°	0.00
2	C4-C5-C6-O7 4°	0.23
3	C4-C5-C6-O7 118°	0.92
4	C4-C5-C6-O7 -126°	0.95

**C[C@@H]1CC[C@H](CC#N)C1**

conformer	shape	energy above the lowest (kcal/mol)
1	C4-C5-C6-C7 -61°	0.00
2	C4-C5-C6-C7 179°	0.31
3	C4-C5-C6-C7 62°	0.37

**C[C@@H]1CC[C@@H](N)C1**

conformer	shape	energy above the lowest (kcal/mol)
1	C4-C5-N6-H17 177°	0.00
2	C4-C5-N6-H17 -61°	0.66
3	C4-C5-N6-H17 -61°	1.00
4	C4-C5-N6-H17 56°	1.07

**C[C@@H]1CC[C@@H](O)C1**

conformer	shape	energy above the lowest (kcal/mol)
1	C4-C5-O6-H17 176°	0.00
2	C4-C5-O6-H17 -60°	0.16
3	C4-C5-O6-H17 57°	0.92

19
C[C@@H]1CC[C@@H](O)C1 conformer 1, 0.00 kcal/mol
C -1.447 -1.698 0.399
C -0.550 -0.634 -0.205
C 0.948 -0.911 -0.029
C 1.642 0.466 -0.106
C 0.518 1.510 -0.095
O 0.326 1.923 -1.449
C -0.697 0.750 0.425
H -1.266 -2.671 -0.057
H -1.260 -1.791 1.471
H -2.501 -1.456 0.262
H -0.765 -0.539 -1.272
H 1.326 -1.614 -0.769
H 1.109 -1.359 0.954
H 2.312 0.617 0.739
H 2.224 0.592 -1.016
H 0.767 2.378 0.518
H -0.420 2.525 -1.471
H -0.630 0.663 1.515
H -1.638 1.248 0.186

19
C[C@@H]1CC[C@@H](O)C1 conformer 2, 0.16 kcal/mol
C 1.892 -0.356 -1.267
C 0.750 -0.407 -0.270
C -0.627 -0.616 -0.909
C -1.645 -0.053 0.105
C -0.816 0.691 1.169
O -0.598 -0.112 2.329
C 0.543 0.884 0.520
H 2.847 -0.192 -0.767
H 1.741 0.458 -1.980
H 1.966 -1.285 -1.832
H 0.930 -1.210 0.448
H -0.815 -1.658 -1.164
H -0.673 -0.043 -1.839
H -2.352 0.623 -0.376
H -2.227 -0.843 0.581
H -1.278 1.637 1.464
H -1.453 -0.332 2.704
H 1.318 1.084 1.259
H 0.497 1.729 -0.174

19
C[C@@H]1CC[C@@H](O)C1 conformer 3, 0.92 kcal/mol
C 2.014 0.747 0.703
C 0.661 0.509 0.061
C -0.516 0.526 1.037
C -1.668 -0.138 0.267
C -1.007 -0.986 -0.847
O -1.361 -0.532 -2.150
C 0.495 -0.865 -0.585
H 2.057 1.722 1.187
H 2.210 -0.014 1.460
H 2.816 0.701 -0.033
H 0.492 1.280 -0.702
H -0.761 1.526 1.395
H -0.246 -0.076 1.908
H -2.303 -0.740 0.914
H -2.311 0.604 -0.206
H -1.342 -2.020 -0.827
H -1.108 0.391 -2.223
H 1.071 -1.010 -1.498
H 0.806 -1.625 0.138

**C[C@@H]1CC[C@@H]([S@@](C)=O)C1**

conformer	shape	energy above the lowest (kcal/mol)
1	C4-C5-S6-C7 -65°	0.00
2	C4-C5-S6-C7 -67°	0.90
3	C4-C5-S6-C7 -168°	1.05
4	C4-C5-S6-C7 69°	1.88
5	C4-C5-S6-C7 -167°	2.16